## Bonds broken and formed, calculated (isolated molecules, 298.15 K, bond dissociation enthalpies in kJ/mol, ±2 kJ/mol)

CC(C)CCCCC(F)(F)F + Cl -> CC(C)CC(Cl)CCC(F)(F)F + [H][H]; broken C-H in CC(C)CCCCC(F)(F)F 413.4, Cl-H in Cl 431.1; formed C-Cl in CC(C)CC(Cl)CCC(F)(F)F 358.3, H-H in [H][H] 435.4; ΔH 844.5 - 793.7 = 50.8 kJ/mol

CC(C)CCCCC1CC1 + ClCl -> CCl + CC(Cl)CCCCC1CC1; broken C-C in CC(C)CCCCC1CC1 369.7, Cl-Cl in ClCl 242.0; formed C-Cl in CCl 349.7, C-Cl in CC(Cl)CCCCC1CC1 358.8; ΔH 611.7 - 708.5 = -96.8 kJ/mol